## Bond dissociation enthalpy by substituent (computed, isolated molecules, 298.15 K, ±2 kJ/mol)

substituent,molecule,product,bond dissociation enthalpy (kJ/mol)
vinyl,C=CCC(=O)OCB(O)O,[CH2]C=C + O=[C]OCB(O)O,332.9
4-aminophenyl,Nc1ccc(CC(=O)OCB(O)O)cc1,[CH2]c1ccc(N)cc1 + O=[C]OCB(O)O,343.7
carbamoyl,NC(=O)CC(=O)OCB(O)O,[CH2]C(N)=O + O=[C]OCB(O)O,392.0
tert-butyl,CC(C)(C)CC(=O)OCB(O)O,[CH2]C(C)(C)C + O=[C]OCB(O)O,393.3
H,CC(=O)OCB(O)O,[CH3] + O=[C]OCB(O)O,398.4
trimethylsilyl,C[Si](C)(C)CC(=O)OCB(O)O,[CH2][Si](C)(C)C + O=[C]OCB(O)O,402.3
methoxymethyl,COCCC(=O)OCB(O)O,[CH2]COC + O=[C]OCB(O)O,410.9

substituent,molecule,product,bond dissociation enthalpy (kJ/mol)
tert-butyl,CC(=O)COc1cccc(C(C)(C)C)c1,CC(=O)COc1c[c]cc(C(C)(C)C)c1 + [H],470.3
benzyl,CC(=O)COc1cccc(Cc2ccccc2)c1,CC(=O)COc1c[c]cc(Cc2ccccc2)c1 + [H],470.8
aminomethyl,CC(=O)COc1cccc(CN)c1,CC(=O)COc1c[c]cc(CN)c1 + [H],471.1
phenyl,CC(=O)COc1cccc(-c2ccccc2)c1,CC(=O)COc1c[c]cc(-c2ccccc2)c1 + [H],471.6
acetyl,CC(=O)COc1cccc(C(C)=O)c1,CC(=O)COc1c[c]cc(C(C)=O)c1 + [H],471.8
vinyl,C=Cc1cccc(OCC(C)=O)c1,C=Cc1c[c]cc(OCC(C)=O)c1 + [H],472.0
bromo,CC(=O)COc1cccc(Br)c1,CC(=O)COc1c[c]cc(Br)c1 + [H],472.1
chloro,CC(=O)COc1cccc(Cl)c1,CC(=O)COc1c[c]cc(Cl)c1 + [H],472.6
ethynyl,C#Cc1cccc(OCC(C)=O)c1,C#Cc1c[c]cc(OCC(C)=O)c1 + [H],472.8
acetoxy,CC(=O)COc1cccc(OC(C)=O)c1,CC(=O)COc1c[c]cc(OC(C)=O)c1 + [H],473.1
methylsulfonyl,CC(=O)COc1cccc(S(C)(=O)=O)c1,CC(=O)COc1c[c]cc(S(C)(=O)=O)c1 + [H],473.4
cyano,CC(=O)COc1cccc(C#N)c1,CC(=O)COc1c[c]cc(C#N)c1 + [H],474.6

substituent,molecule,product,bond dissociation enthalpy (kJ/mol)
phenyl,NCc1ccc(-c2ccccc2)nn1,NCc1c[c]c(-c2ccccc2)nn1 + [H],458.5
methyl,Cc1ccc(CN)nn1,Cc1[c]cc(CN)nn1 + [H],462.1
amino,NCc1ccc(N)nn1,NCc1c[c]c(N)nn1 + [H],462.3
methylthio,CSc1ccc(CN)nn1,CSc1[c]cc(CN)nn1 + [H],466.0
acetoxy,CC(=O)Oc1ccc(CN)nn1,CC(=O)Oc1[c]cc(CN)nn1 + [H],470.3
cyano,N#Cc1ccc(CN)nn1,N#Cc1[c]cc(CN)nn1 + [H],470.5
chloro,NCc1ccc(Cl)nn1,NCc1c[c]c(Cl)nn1 + [H],470.9
acetamido,CC(=O)Nc1ccc(CN)nn1,CC(=O)Nc1[c]cc(CN)nn1 + [H],471.4
methoxycarbonyl,COC(=O)c1ccc(CN)nn1,COC(=O)c1[c]cc(CN)nn1 + [H],473.5
formyl,NCc1ccc(C=O)nn1,NCc1c[c]c(C=O)nn1 + [H],474.2
methylsulfonyl,CS(=O)(=O)c1ccc(CN)nn1,CS(=O)(=O)c1[c]cc(CN)nn1 + [H],476.8
carbamoyl,NCc1ccc(C(N)=O)nn1,NCc1c[c]c(C(N)=O)nn1 + [H],477.5